## Tautomers (computed, gas phase, 298.15 K, ±0.2 to 0.5 kcal/mol)

{"tautomer_a": "O=CC[N+](=O)[O-]", "tautomer_b": "O=[N+]([O-])C=CO", "delta_h_a_to_b_kcal_per_mol": -2.0, "delta_g_a_to_b_kcal_per_mol": -0.3, "b_at_equilibrium": 64}
{"tautomer_a": "[O-][N+](O)=C=CO", "tautomer_b": "O=[N+]([O-])C=CO", "delta_h_a_to_b_kcal_per_mol": -45.3, "delta_g_a_to_b_kcal_per_mol": -43.6, "b_at_equilibrium": ">99"}
{"tautomer_a": "O=CC=[N+]([O-])O", "tautomer_b": "O=[N+]([O-])C=CO", "delta_h_a_to_b_kcal_per_mol": -4.6, "delta_g_a_to_b_kcal_per_mol": -4.8, "b_at_equilibrium": ">99"}
{"tautomer_a": "O=CCB(O)O", "tautomer_b": "OC=CB(O)O", "delta_h_a_to_b_kcal_per_mol": 4.7, "delta_g_a_to_b_kcal_per_mol": 5.4, "b_at_equilibrium": "<1"}
{"tautomer_a": "O=CCCc1ccccc1", "tautomer_b": "OC=CCc1ccccc1", "delta_h_a_to_b_kcal_per_mol": 8.4, "delta_g_a_to_b_kcal_per_mol": 9.0, "b_at_equilibrium": "<1"}
{"tautomer_a": "O=CCCl", "tautomer_b": "OC=CCl", "delta_h_a_to_b_kcal_per_mol": 4.4, "delta_g_a_to_b_kcal_per_mol": 5.3, "b_at_equilibrium": "<1"}
{"tautomer_a": "O=CCOC(F)(F)F", "tautomer_b": "OC=COC(F)(F)F", "delta_h_a_to_b_kcal_per_mol": 5.7, "delta_g_a_to_b_kcal_per_mol": 6.5, "b_at_equilibrium": "<1"}
{"tautomer_a": "O=CCOc1ccccc1", "tautomer_b": "OC=COc1ccccc1", "delta_h_a_to_b_kcal_per_mol": 4.8, "delta_g_a_to_b_kcal_per_mol": 4.9, "b_at_equilibrium": "<1"}